Conformers (calculated, gas phase, atoms numbered as in the SMILES, hydrogens last, from a machine-learned potential, ±0.1 kcal/mol)

C[C@H]1C[C@@](CO)(N(C)C)[C@H]([Si](C)(C)C)CC[C@H]1S(N)(=O)=O

conformer: shape, relative energy (kcal/mol)
1: C3-C4-C5-O6 159°; C4-C5-O6-H30 -25°; C3-C4-N7-C8 -54°; C4-C10-Si11-C12 -86°; C16-C17-S18-N19 -48°; hydrogen bond O6-H···N7 1.96 Å, 0.00
2: C3-C4-C5-O6 160°; C4-C5-O6-H30 -25°; C3-C4-N7-C8 -55°; C4-C10-Si11-C12 42°; C16-C17-S18-N19 73°; hydrogen bond O6-H···N7 1.97 Å, 1.48
3: C3-C4-C5-O6 163°; C4-C5-O6-H30 -29°; C3-C4-N7-C8 -45°; C4-C10-Si11-C12 46°; C16-C17-S18-N19 52°; hydrogen bond O6-H···N7 1.96 Å, 2.35
4: C3-C4-C5-O6 37°; C4-C5-O6-H30 -179°; C3-C4-N7-C8 -77°; C4-C10-Si11-C12 160°; C16-C17-S18-N19 -48°, 2.72

N#Cc1ccc(CSC(=O)C[C@H]2CO2)cc1

1: C5-C6-C7-S8 84°; C6-C7-S8-C9 88°; C7-S8-C9-O10 2°; S8-C9-C11-C12 -122°; C9-C11-C12-C13 94°, 0.00
2: C5-C6-C7-S8 82°; C6-C7-S8-C9 86°; C7-S8-C9-O10 1°; S8-C9-C11-C12 -59°; C9-C11-C12-C13 -138°, 1.06
3: C5-C6-C7-S8 -91°; C6-C7-S8-C9 178°; C7-S8-C9-O10 -1°; S8-C9-C11-C12 128°; C9-C11-C12-C13 -151°, 1.19
4: C5-C6-C7-S8 -96°; C6-C7-S8-C9 -175°; C7-S8-C9-O10 -1°; S8-C9-C11-C12 -113°; C9-C11-C12-C13 93°, 1.26
5: C5-C6-C7-S8 93°; C6-C7-S8-C9 180°; C7-S8-C9-O10 0°; S8-C9-C11-C12 -176°; C9-C11-C12-C13 94°, 1.64

CS(=O)(=O)[C@H]1CC(=O)N(C(N)=O)C1

1: C1-S2-C5-C6 -61°; C7-N9-C10-N11 5°; N9-C10-N11-H20 -5°; hydrogen bond N11-H···O8 1.93 Å, 0.00
2: C1-S2-C5-C6 -178°; C7-N9-C10-N11 -5°; N9-C10-N11-H20 3°; hydrogen bond N11-H···O8 1.92 Å, 0.13
3: C1-S2-C5-C6 67°; C7-N9-C10-N11 -6°; N9-C10-N11-H20 4°; hydrogen bond N11-H···O8 1.92 Å, 0.57
4: C1-S2-C5-C6 179°; C7-N9-C10-N11 1°; N9-C10-N11-H20 178°; hydrogen bond N11-H···O8 1.93 Å, 0.68
5: C1-S2-C5-C6 70°; C7-N9-C10-N11 3°; N9-C10-N11-H20 1°; hydrogen bond N11-H···O8 1.93 Å, 1.19

c1ccc(CNc2cccc3ccccc23)cc1

1: C3-C4-C5-N6 -65°; C4-C5-N6-C7 -175°; C5-N6-C7-C8 -11°, 0.00
2: C3-C4-C5-N6 -26°; C4-C5-N6-C7 -79°; C5-N6-C7-C8 12°, 0.01
3: C3-C4-C5-N6 -71°; C4-C5-N6-C7 -174°; C5-N6-C7-C8 -13°, 0.03
4: C3-C4-C5-N6 168°; C4-C5-N6-C7 -67°; C5-N6-C7-C8 -7°, 0.45
5: C3-C4-C5-N6 -94°; C4-C5-N6-C7 -67°; C5-N6-C7-C8 105°, 1.61

CC#CCC(=O)[C@H](O)S

1: C3-C4-C5-O6 -151°; C4-C5-C7-O8 -167°; C5-C7-O8-H16 -18°; C5-C7-S9-H17 59°; hydrogen bond O8-H···O6 2.04 Å, 0.00
2: C3-C4-C5-O6 -132°; C4-C5-C7-O8 -163°; C5-C7-O8-H16 -21°; C5-C7-S9-H17 56°; hydrogen bond O8-H···O6 2.06 Å, 0.18
3: C3-C4-C5-O6 -158°; C4-C5-C7-O8 -175°; C5-C7-O8-H16 -13°; C5-C7-S9-H17 -78°; hydrogen bond O8-H···O6 2.00 Å, 0.88
4: C3-C4-C5-O6 -142°; C4-C5-C7-O8 -167°; C5-C7-O8-H16 -24°; C5-C7-S9-H17 -162°; hydrogen bond O8-H···O6 2.07 Å, 1.30
5: C3-C4-C5-O6 11°; C4-C5-C7-O8 -157°; C5-C7-O8-H16 -24°; C5-C7-S9-H17 53°; hydrogen bond O8-H···O6 2.07 Å, 1.30

C=C[C@H]1CCC[C@H](C(C)=O)O1

1: C1-C2-C3-C4 -122°; C6-C7-C8-C9 -166°; C2 on C3 equatorial; C8 on C7 axial, 0.00
2: C1-C2-C3-C4 13°; C6-C7-C8-C9 -166°; C2 on C3 equatorial; C8 on C7 axial, 0.91
3: C1-C2-C3-C4 12°; C6-C7-C8-C9 55°; C2 on C3 equatorial; C8 on C7 axial, 2.50
4: C1-C2-C3-C4 -121°; C6-C7-C8-C9 75°; C2 on C3 equatorial; C8 on C7 axial, 2.51
5: C1-C2-C3-C4 113°; C6-C7-C8-C9 73°; C2 on C3 equatorial; C8 on C7 axial, 2.59